Calculated geometry (isolated molecules, Å, at the energy minimum)

14
C5H7NO
C -1.00 0.33 0.42
N 0.64 -1.17 -0.67
H 1.50 0.74 -0.15
H -2.97 -0.42 0.70
H 3.70 0.17 -0.99
C -2.28 0.40 0.82
H -2.24 2.17 1.52
C -0.53 -0.88 -0.22
H -1.27 -1.67 -0.32
C 2.89 -0.55 -1.05
O -2.87 1.45 1.43
C 1.68 -0.24 -0.58
H -0.34 1.18 0.57
H 3.08 -1.52 -1.48

Structure: C=C/N=C\C=C\O

44
C15H25NO3
C 4.41 1.16 -0.40
H 5.36 1.20 -0.92
H 3.51 2.92 2.42
C -1.39 -1.92 -1.51
H -0.56 1.51 2.32
C 2.24 0.37 -0.58
C -0.65 1.00 -0.46
H -0.03 2.83 0.31
H -2.65 -4.26 -0.66
H -3.00 -2.23 -2.91
H 2.33 -0.20 0.35
H 4.53 0.63 0.56
H -0.72 -2.53 -0.89
H -3.56 -0.97 1.01
C 1.41 2.36 2.57
H 0.77 0.41 1.99
C 1.71 1.78 -0.33
H 1.58 2.24 -1.31
C -3.02 -1.69 0.39
C 0.34 1.80 0.38
C 2.74 2.60 0.45
H -1.83 -3.54 -2.88
C -4.00 -2.61 -0.34
O -0.89 1.32 -1.62
H 1.06 3.39 2.49
C -3.27 -3.58 -1.26
C 2.80 2.25 1.94
N -1.22 -0.08 0.12
O 4.02 2.49 -0.17
C -2.14 -0.95 -0.60
H 2.48 3.65 0.36
H -4.61 -3.16 0.39
H -2.75 -0.30 -1.23
H -2.39 -2.29 1.05
H -0.78 -1.36 -2.21
O 3.51 0.46 -1.21
H 1.46 2.12 3.63
C 0.43 1.44 1.86
H -3.98 -4.20 -1.80
H 1.59 -0.17 -1.26
C -2.37 -2.83 -2.24
H -0.97 -0.32 1.06
H -4.69 -2.00 -0.93
H 3.17 1.23 2.08

Structure: O=C(NC1CCCCC1)[C@H]1CCC[C@H]2OCOC[C@H]21

51
C18H30NPS
H -3.91 -2.74 -3.25
C -2.24 0.21 -3.51
N -0.20 0.93 -2.46
H 2.97 -0.31 -0.40
H -0.20 -1.56 -1.46
H -0.49 1.70 1.76
H -2.33 1.18 -3.98
H 0.39 -3.74 -1.29
C -3.22 -0.75 -3.70
H -0.40 -4.85 -0.16
P -0.77 -0.53 2.67
H -2.05 -1.20 0.69
H 1.58 2.28 2.60
C -0.46 -3.87 -0.62
H 3.47 2.19 1.26
H -3.02 -1.22 2.15
C 2.87 0.77 -0.25
C -1.14 -0.07 -2.69
H -0.30 1.72 -3.07
H 0.13 2.87 -0.69
C 0.44 0.35 0.38
C -2.03 -2.29 -2.29
C 0.17 0.83 1.81
C -2.26 -0.66 1.61
H 1.35 3.02 0.58
H 1.38 -0.37 -2.08
H -0.45 -3.11 0.16
H -0.52 0.32 -0.12
H 1.17 1.01 3.72
S -2.01 -3.87 -1.54
H 4.48 0.78 1.14
H -2.06 1.31 3.67
C 3.44 1.11 1.12
H 1.84 1.23 -2.62
H 3.36 0.54 3.18
C 2.70 0.49 2.31
C -3.14 -2.00 -3.10
H -2.66 0.33 1.35
H 2.52 -0.57 2.14
C 1.14 0.69 -1.98
C -1.53 0.44 4.04
H 1.83 3.17 -1.11
H 3.49 1.25 -1.01
H 0.80 -0.69 0.42
C 1.40 1.20 2.67
H -4.07 -0.52 -4.33
H -0.77 0.76 4.75
C -1.04 -1.33 -2.10
H -2.22 -0.21 4.58
C 1.16 2.64 -0.43
C 1.40 1.13 -0.52

Structure: CSc1cccc(NC[C@]2(C)CCCC[C@H](P(C)C)C2)c1

45
C15H28N2
H 0.58 0.67 2.46
H 1.28 -1.77 -0.36
H 0.23 4.71 -2.09
C 1.13 -2.63 3.15
C -1.48 0.97 -2.12
H -2.26 3.31 -1.09
C -0.48 -1.24 -1.47
H 1.20 -4.25 0.05
H 0.17 -0.94 4.01
H -2.05 4.37 -2.45
H 0.58 -3.39 3.71
H -1.04 -0.27 0.87
H -1.55 -1.39 -1.34
H 0.10 -4.63 1.38
C -0.27 4.12 -1.32
C 0.74 -0.32 2.02
H 2.28 -2.50 1.34
C 0.64 -3.81 0.89
H -0.92 2.27 0.19
H -0.97 -3.29 -0.22
H -2.18 1.01 -1.28
C 0.24 -1.39 3.02
H -1.94 0.29 -2.84
C -0.19 0.27 -1.68
C -1.40 2.35 -2.80
H 2.35 -4.05 2.12
C -1.57 3.57 -1.89
C 0.04 -0.36 0.68
H -0.76 -1.69 2.73
H 1.83 -0.41 1.87
H 1.54 0.64 -0.45
H -0.50 4.80 -0.49
N 0.65 3.05 -0.95
C 0.45 0.71 -0.33
C 1.67 -3.24 1.86
H 0.54 0.40 -2.47
H -0.16 -1.85 -2.31
C 0.15 2.14 0.08
H -2.20 2.38 -3.55
H 2.00 -2.37 3.76
C 0.21 -1.63 -0.16
N -0.35 -2.84 0.44
H 0.59 2.36 1.05
H 1.54 3.44 -0.69
H -0.46 2.42 -3.35

Structure: C1CCN[C@H]2C[C@H]3CCCCNC[C@H]3[C@@H]2CC1